Conformers, computed (isolated molecules, atoms numbered as in the SMILES, hydrogens last, ±0.004 eV)

C=CCCC=C=C[S@](C)=O:

{"conformer": "1", "shape": "C1-C2-C3-C4 118°; C2-C3-C4-C5 -65°; C3-C4-C5-C6 -121°; C6-C7-S8-C9 -121°", "delta_e_ev": 0.000}
{"conformer": "2", "shape": "C1-C2-C3-C4 -111°; C2-C3-C4-C5 73°; C3-C4-C5-C6 -97°; C6-C7-S8-C9 -108°", "delta_e_ev": 0.001}
{"conformer": "3", "shape": "C1-C2-C3-C4 123°; C2-C3-C4-C5 -68°; C3-C4-C5-C6 119°; C6-C7-S8-C9 -23°", "delta_e_ev": 0.012}
{"conformer": "4", "shape": "C1-C2-C3-C4 119°; C2-C3-C4-C5 -66°; C3-C4-C5-C6 121°; C6-C7-S8-C9 -120°", "delta_e_ev": 0.020}
{"conformer": "5", "shape": "C1-C2-C3-C4 -117°; C2-C3-C4-C5 -178°; C3-C4-C5-C6 -117°; C6-C7-S8-C9 -66°", "delta_e_ev": 0.059}

C=CCCC=C=C[Si](C)(C)C:

{"conformer": "1", "shape": "C1-C2-C3-C4 -117°; C2-C3-C4-C5 -178°; C3-C4-C5-C6 4°; C6-C7-Si8-C9 -119°", "delta_e_ev": 0.000}
{"conformer": "2", "shape": "C1-C2-C3-C4 118°; C2-C3-C4-C5 -65°; C3-C4-C5-C6 -117°; C6-C7-Si8-C9 -123°", "delta_e_ev": 0.002}
{"conformer": "3", "shape": "C1-C2-C3-C4 -117°; C2-C3-C4-C5 -177°; C3-C4-C5-C6 -116°; C6-C7-Si8-C9 1°", "delta_e_ev": 0.015}
{"conformer": "4", "shape": "C1-C2-C3-C4 -121°; C2-C3-C4-C5 65°; C3-C4-C5-C6 -119°; C6-C7-Si8-C9 3°", "delta_e_ev": 0.027}

C=CCCC=C=Cc1ccc(Cl)cc1:

{"conformer": "1", "shape": "C1-C2-C3-C4 -123°; C2-C3-C4-C5 72°; C3-C4-C5-C6 10°; C6-C7-C8-C9 -4°", "delta_e_ev": 0.000}
{"conformer": "2", "shape": "C1-C2-C3-C4 -122°; C2-C3-C4-C5 66°; C3-C4-C5-C6 -116°; C6-C7-C8-C9 -179°", "delta_e_ev": 0.002}
{"conformer": "3", "shape": "C1-C2-C3-C4 -120°; C2-C3-C4-C5 -180°; C3-C4-C5-C6 2°; C6-C7-C8-C9 2°", "delta_e_ev": 0.020}
{"conformer": "4", "shape": "C1-C2-C3-C4 0°; C2-C3-C4-C5 -179°; C3-C4-C5-C6 -1°; C6-C7-C8-C9 178°", "delta_e_ev": 0.033}
{"conformer": "5", "shape": "C1-C2-C3-C4 9°; C2-C3-C4-C5 73°; C3-C4-C5-C6 -121°; C6-C7-C8-C9 6°", "delta_e_ev": 0.033}